Computed reaction energies (gas phase, 298.15 K, ±0.8 kcal/mol)

reaction                                                                                       ΔH (kcal/mol)  ΔG (kcal/mol)
CC(C)CC(O)C(O)Oc1ccccc1 -> CC(C)CC(O)=COc1ccccc1 + water (O)                                   11.6           -0.1
CC(C)C(Cl)C(O)=COc1ccccc1 + hydrogen chloride (Cl) -> CC(C)CC(O)=COc1ccccc1 + chlorine (ClCl)  28.5           27.7
CC(C)CC(O)(Cl)COc1ccccc1 -> CC(C)CC(O)=COc1ccccc1 + hydrogen chloride (Cl)                     11.2           -0.2
isobutane (CC(C)C) + CC(O)=COc1ccccc1 -> CC(C)CC(O)=COc1ccccc1 + methane (C)                   -3.0           -1.1
CC(C)CC1(O)CC=CCC1Oc1ccccc1 -> CC(C)CC(O)=COc1ccccc1 + 1,3-butadiene (C=CC=C)                  35.7           19.9
CC(C)CC(O)(Br)COc1ccccc1 -> CC(C)CC(O)=COc1ccccc1 + hydrogen bromide (Br)                      13.3           1.8
CC(CCl)CC(O)=COc1ccccc1 + hydrogen chloride (Cl) -> CC(C)CC(O)=COc1ccccc1 + chlorine (ClCl)    30.3           29.1
CC(C)CC(O)(Br)C(Br)Oc1ccccc1 -> CC(C)CC(O)=COc1ccccc1 + bromine (BrBr)                         24.0           11.4